**Deprotonation enthalpies, computed (gas phase, 298.15 K, ±2 kJ/mol)**

**C=Cc1ncccc1O**

ion formed: atom; deprotonation enthalpy (kJ/mol)
C=Cc1ncccc1[O-]: O; 1418.1

**CC(=O)c1ccccn1**

[CH2-]C(=O)c1ccccn1: C; 1518.0